Calculated positions (Å) and forces (kJ/mol/Å, ±0.9), a distorted molecule. Atoms in the order of the SMILES, hydrogens last

ClCc1ccnc(-c2cccs2)n1

Energy above the relaxed shape: 161.0 kJ/mol

20
positions, forces
Cl 3.529 0.930 -2.614 -24.9 53.0 8.8
C 2.294 1.849 -1.673 -163.0 -277.3 -116.4
C 1.060 0.927 -1.491 241.1 163.8 172.2
C 0.343 0.511 -2.515 -214.8 -117.5 -554.3
C -0.748 -0.351 -2.379 313.1 202.4 857.5
N -1.091 -0.690 -1.051 58.1 48.5 -219.8
C -0.277 -0.159 -0.081 -327.6 -275.5 26.0
C -0.592 -0.534 1.321 -306.3 -126.4 -338.1
C -1.687 -1.302 1.763 50.1 -30.8 -348.3
C -1.650 -1.472 3.093 -63.0 1.6 386.9
C -0.625 -0.732 3.741 -167.1 -101.5 -329.8
S 0.242 0.075 2.523 268.7 148.6 347.1
N 0.743 0.574 -0.250 277.2 208.1 -15.0
H 1.974 2.721 -2.161 6.2 106.6 -88.9
H 2.691 2.041 -0.750 98.0 52.7 209.7
H 0.519 0.751 -3.609 44.2 13.5 152.5
H -1.285 -0.681 -3.114 -297.1 -191.2 -385.2
H -2.369 -1.787 1.036 50.7 46.5 70.5
H -2.446 -2.019 3.655 95.9 41.3 -45.0
H -0.479 -0.660 4.749 60.6 33.5 209.6

Bond to hydrogen, length, relaxed length, force on H away from its neighbour:
C2–H14 1.049 1.086 128.0
C2–H15 1.023 1.084 237.1
C4–H16 1.134 1.079 -137.4
C5–H17 0.968 1.082 522.3
C9–H18 1.109 1.078 -97.8
C10–H19 1.117 1.079 -111.2
C11–H20 1.021 1.078 217.9